Calculated enthalpies of isomers (gas phase, 298.15 K):

**C9H10FO2P (±2 kJ/mol)**

isomer: relative enthalpy (kJ/mol)
CC(=O)OC[P@@H]c1ccc(F)cc1: 2.3
COC(=O)C[P@@H]c1ccc(F)cc1: 0.0

**C17H12N4O3 (±1.4 kJ/mol)**

O=[N+]([O-])c1cc(/N=C\c2cccc(/C=N\O)c2)c2ncccc2c1: 18.5
O=[N+]([O-])c1cc(/N=C\c2cccc(/C=N/O)c2)c2ncccc2c1: 13.0
O=[N+]([O-])c1cc(/N=C/c2cccc(/C=N\O)c2)c2ncccc2c1: 9.1
O=[N+]([O-])c1cc(/N=C/c2cccc(/C=N/O)c2)c2ncccc2c1: 0.0

**C6H9ClO2 (±0.8 kJ/mol)**

CC[C@@H]1C[C@H](Cl)OC1=O: 5.6
CC[C@@H]1C[C@@H](Cl)OC1=O: 0.0

**C12H16O2S (±1 kJ/mol)**

CC(C)(C)C(=O)/C=C\[C@@H](O)c1cccs1: 3.4
CC(C)(C)C(=O)/C=C/[C@@H](O)c1cccs1: 0.0

**C18H25FOS (±4 kJ/mol)**

Fc1cccc(OCCS[C@@]23CCCCC[C@@H]2CCC3)c1: 53.2
CC(C)(C)[C@@H]1C[C@@]2(Oc3ccccc3F)CCCC[C@H]2S1: 0.0

**C6H12N2O (±1.7 kJ/mol)**

CC(=O)NN1CCCC1: 94.5
C=CCNC(=O)[C@@H](C)N: 44.5
CC(=O)N1CC[C@@H](N)C1: 0.0

**C9H11F5O (±3 kJ/mol)**

C=C[C@@H](C[C@H](C=C)C(F)F)OC(F)(F)F: 72.2
FC(F)[C@@H]1C[C@H]2CC[C@@]2(OC(F)(F)F)C1: 0.0

**C11H14N6SSi (±1.2 kJ/mol)**

C#C/C=C(/n1cnnc1Sc1ncn[nH]1)[Si](C)(C)C: 3.2
C#C/C=C(\n1cnnc1Sc1ncn[nH]1)[Si](C)(C)C: 0.0